**Bonds broken and formed (calculated, gas phase, 298.15 K, bond dissociation enthalpies in kJ/mol, ±2 kJ/mol)**

O=C1OC(O)CC1S + Cl (hydrogen chloride) → O=C1OC(O)C(Cl)C1S + [H][H] (hydrogen)
Broken: C-H in O=C1OC(O)CC1S 420.9, Cl-H in Cl (hydrogen chloride) 431.1
Formed: C-Cl in O=C1OC(O)C(Cl)C1S 336.8, H-H in [H][H] (hydrogen) 435.4
ΔH = 852.0 - 772.2 = 79.8 kJ/mol

CN(CCC#N)[N+](=O)[O-] + N (ammonia) → N#CN + CCN(C)[N+](=O)[O-]
Broken: C-C in CN(CCC#N)[N+](=O)[O-] 505.5, N-H in N (ammonia) 448.6
Formed: C-N in N#CN 489.3, C-H in CCN(C)[N+](=O)[O-] 429.8
ΔH = 954.1 - 919.1 = 35.0 kJ/mol